Calculated electron affinities of radicals (gas phase, 298.15 K, ±0.5 kcal/mol):

radical,anion,electron affinity (kcal/mol)
C#C[C](O)C(=O)OCOC,C#C[C-](O)C(=O)OCOC,41.7
C#CC([O])C(=O)OCOC,C#CC([O-])C(=O)OCOC,67.5
[C]#CC(O)C(=O)OCOC,[C-]#CC(O)C(=O)OCOC,83.4